Distorted molecules, calculated positions (pm) and forces (nN, ±0.014). Atoms in the order of the SMILES, hydrogens last

C/N=C(\F)COC(C)=O

Energy above the relaxed shape: 40 zJ

atom x y z Fx Fy Fz
C1 77.1 205.3 -174.2 -0.154 -0.130 0.091
N2 24.6 90.1 -103.0 1.214 -0.680 -0.024
C3 -93.9 87.7 -65.8 4.026 -4.893 1.212
F4 -176.5 179.2 -86.4 -5.484 6.140 -1.383
C5 -160.8 -23.2 9.7 0.526 -0.490 0.074
O6 -71.6 -130.0 34.4 -0.006 -0.125 0.156
C7 16.6 -107.9 135.0 -0.085 0.030 -0.089
C8 117.0 -218.4 142.4 0.007 0.014 -0.023
O9 11.9 -11.5 206.5 -0.008 -0.009 0.019
H10 1.9 280.2 -198.4 0.025 0.088 -0.049
H11 154.6 250.7 -112.8 -0.008 0.033 -0.006
H12 124.2 170.3 -265.8 -0.019 0.032 -0.011
H13 -200.9 17.1 102.6 -0.002 0.013 0.038
H14 -241.9 -63.7 -50.2 -0.028 -0.011 -0.022
H15 183.6 -209.9 56.6 -0.005 0.006 0.014
H16 173.8 -209.5 234.2 0.011 -0.010 -0.002
H17 67.5 -315.0 136.8 -0.003 -0.006 0.005

O=C=C([SiH3])Cc1ccc([N+](=O)[O-])cc1

Energy above the relaxed shape: 82 zJ

atom x y z Fx Fy Fz
O1 -281.3 -179.7 -340.3 8.053 7.289 5.413
C2 -196.5 -102.8 -283.2 -7.494 -6.852 -5.099
C3 -107.3 -24.9 -226.5 -0.750 -0.387 -0.216
Si4 65.8 -35.1 -290.9 0.361 -0.060 -0.233
C5 -146.8 69.2 -113.4 -0.065 0.043 0.176
C6 -64.1 46.0 10.7 0.028 -0.025 -0.049
C7 18.9 146.0 60.3 0.022 0.040 -0.005
C8 96.7 124.7 173.6 0.016 0.011 0.028
C9 89.1 1.5 236.2 -0.060 -0.049 -0.030
N10 170.1 -22.1 356.3 0.041 0.034 0.048
O11 243.2 68.4 393.9 -0.025 -0.030 -0.019
O12 159.3 -130.5 411.5 -0.004 0.006 -0.031
C13 7.4 -100.5 189.4 0.048 0.019 0.043
C14 -68.6 -77.4 75.9 -0.037 -0.018 -0.018
H15 65.7 -120.9 -410.7 -0.013 0.020 0.038
H16 156.9 -90.6 -189.0 -0.066 0.004 0.031
H17 112.2 101.0 -325.1 -0.079 -0.021 0.031
H18 -252.5 56.3 -89.6 0.008 -0.017 -0.039
H19 -134.0 172.5 -146.0 0.030 0.002 -0.058
H20 23.3 241.8 10.2 0.004 -0.007 0.001
H21 161.9 200.9 213.3 -0.019 -0.004 -0.016
H22 4.7 -194.9 241.5 0.000 -0.001 -0.005
H23 -131.7 -156.1 36.8 0.001 0.001 0.009